## Bond strengths, computed (gas phase, 298.15 K, from a machine-learned potential, ±1.7 kJ/mol)

### CC(C)CCC#N

{"bond": "C-C", "radicals_formed": "[CH2]C(C)C + [CH2]C#N", "bond_dissociation_enthalpy_kj_per_mol": 349.7}
{"bond": "C-C", "radicals_formed": "methyl radical ([CH3]) + C[CH]CCC#N", "bond_dissociation_enthalpy_kj_per_mol": 370.5}
{"bond": "C-C", "radicals_formed": "isopropyl radical (C[CH]C) + [CH2]CC#N", "bond_dissociation_enthalpy_kj_per_mol": 373.3}
{"bond": "C-H", "radicals_formed": "CC(C)C[CH]C#N + hydrogen atom ([H])", "bond_dissociation_enthalpy_kj_per_mol": 387.9}
{"bond": "C-H", "radicals_formed": "C[C](C)CCC#N + hydrogen atom ([H])", "bond_dissociation_enthalpy_kj_per_mol": 405.7}
{"bond": "C-H", "radicals_formed": "CC(C)[CH]CC#N + hydrogen atom ([H])", "bond_dissociation_enthalpy_kj_per_mol": 420.7}
{"bond": "C-H", "radicals_formed": "[CH2]C(C)CCC#N + hydrogen atom ([H])", "bond_dissociation_enthalpy_kj_per_mol": 425.4}
{"bond": "C-C", "radicals_formed": "[CH2]CC(C)C + [C]#N", "bond_dissociation_enthalpy_kj_per_mol": 508.6}

### CC(Cl)C#N

{"bond": "C-Cl", "radicals_formed": "C[CH]C#N + chlorine atom ([Cl])", "bond_dissociation_enthalpy_kj_per_mol": 298.5}
{"bond": "C-C", "radicals_formed": "methyl radical ([CH3]) + N#C[CH]Cl", "bond_dissociation_enthalpy_kj_per_mol": 342.3}
{"bond": "C-H", "radicals_formed": "C[C](Cl)C#N + hydrogen atom ([H])", "bond_dissociation_enthalpy_kj_per_mol": 369.8}
{"bond": "C-H", "radicals_formed": "[CH2]C(Cl)C#N + hydrogen atom ([H])", "bond_dissociation_enthalpy_kj_per_mol": 429.9}
{"bond": "C-C", "radicals_formed": "C[CH]Cl + [C]#N", "bond_dissociation_enthalpy_kj_per_mol": 469.4}

### CC(S)C#N

{"bond": "C-S", "radicals_formed": "C[CH]C#N + sulfanyl radical ([SH])", "bond_dissociation_enthalpy_kj_per_mol": 264.8}
{"bond": "C-C", "radicals_formed": "methyl radical ([CH3]) + N#C[CH]S", "bond_dissociation_enthalpy_kj_per_mol": 317.7}
{"bond": "C-H", "radicals_formed": "C[C](S)C#N + hydrogen atom ([H])", "bond_dissociation_enthalpy_kj_per_mol": 354.2}
{"bond": "S-H", "radicals_formed": "CC([S])C#N + hydrogen atom ([H])", "bond_dissociation_enthalpy_kj_per_mol": 370.2}
{"bond": "C-H", "radicals_formed": "[CH2]C(S)C#N + hydrogen atom ([H])", "bond_dissociation_enthalpy_kj_per_mol": 430.7}
{"bond": "C-C", "radicals_formed": "C[CH]S + [C]#N", "bond_dissociation_enthalpy_kj_per_mol": 463.9}